# Conformers (calculated, isolated molecules, atoms numbered as in the SMILES, hydrogens last, ±0.1 kcal/mol)

## N#Cc1cc(-c2ccccc2)ccc1S

{"conformer": "1", "shape": "C4-C5-C6-C7 -142°; C13-C14-S15-H24 179°", "relative_energy_kcal_per_mol": 0.00}
{"conformer": "2", "shape": "C4-C5-C6-C7 -143°; C13-C14-S15-H24 0°", "relative_energy_kcal_per_mol": 1.35}

## CC#Cc1ncccc1P(C)C

{"conformer": "1", "shape": "C8-C9-P10-C11 107°", "relative_energy_kcal_per_mol": 0.00}
{"conformer": "2", "shape": "C8-C9-P10-C11 108°", "relative_energy_kcal_per_mol": 0.01}
{"conformer": "3", "shape": "C8-C9-P10-C11 -128°", "relative_energy_kcal_per_mol": 1.33}
{"conformer": "4", "shape": "C8-C9-P10-C11 -51°", "relative_energy_kcal_per_mol": 1.94}

## CC[C@H]1CSCS1

{"conformer": "1", "shape": "C1-C2-C3-C4 175°", "relative_energy_kcal_per_mol": 0.00}
{"conformer": "2", "shape": "C1-C2-C3-C4 179°", "relative_energy_kcal_per_mol": 0.25}
{"conformer": "3", "shape": "C1-C2-C3-C4 65°", "relative_energy_kcal_per_mol": 0.44}
{"conformer": "4", "shape": "C1-C2-C3-C4 -55°", "relative_energy_kcal_per_mol": 1.29}
{"conformer": "5", "shape": "C1-C2-C3-C4 -67°", "relative_energy_kcal_per_mol": 2.08}

## NC[C@H](N)CC(F)F

{"conformer": "1", "shape": "H9-N1-C2-C3 166°; N1-C2-C3-N4 -58°; C2-C3-N4-H14 51°; C2-C3-C5-C6 -170°; C3-C5-C6-F7 67°", "relative_energy_kcal_per_mol": 0.00}
{"conformer": "2", "shape": "H9-N1-C2-C3 -174°; N1-C2-C3-N4 68°; C2-C3-N4-H14 -172°; C2-C3-C5-C6 -51°; C3-C5-C6-F7 -174°", "relative_energy_kcal_per_mol": 0.48}
{"conformer": "3", "shape": "H9-N1-C2-C3 81°; N1-C2-C3-N4 -54°; C2-C3-N4-H14 -170°; C2-C3-C5-C6 -163°; C3-C5-C6-F7 176°", "relative_energy_kcal_per_mol": 1.02}
{"conformer": "4", "shape": "H9-N1-C2-C3 -155°; N1-C2-C3-N4 62°; C2-C3-N4-H14 -46°; C2-C3-C5-C6 -56°; C3-C5-C6-F7 -45°", "relative_energy_kcal_per_mol": 1.08}
{"conformer": "5", "shape": "H9-N1-C2-C3 72°; N1-C2-C3-N4 61°; C2-C3-N4-H14 67°; C2-C3-C5-C6 -162°; C3-C5-C6-F7 177°", "relative_energy_kcal_per_mol": 1.44}

## N#CCC(=O)C(=O)[SiH3]

{"conformer": "1", "shape": "C2-C3-C4-O5 -1°; C3-C4-C6-O7 1°", "relative_energy_kcal_per_mol": 0.00}
{"conformer": "2", "shape": "C2-C3-C4-O5 -114°; C3-C4-C6-O7 11°", "relative_energy_kcal_per_mol": 0.63}

## C=Cc1ccc(S(=O)(=O)[C@H]2OCC[C@H]3CCNCC[C@@H]32)nc1

{"conformer": "1", "shape": "C1-C2-C3-C4 -171°; C5-C6-S7-O8 122°; C6-S7-C10-O11 49°; S7 on C10 equatorial; C15 on C14 equatorial; C19 on C20 equatorial", "relative_energy_kcal_per_mol": 0.00}
{"conformer": "2", "shape": "C1-C2-C3-C4 162°; C5-C6-S7-O8 -1°; C6-S7-C10-O11 -44°; S7 on C10 equatorial; C15 on C14 equatorial; C19 on C20 equatorial", "relative_energy_kcal_per_mol": 0.19}
{"conformer": "3", "shape": "C1-C2-C3-C4 163°; C5-C6-S7-O8 -12°; C6-S7-C10-O11 52°", "relative_energy_kcal_per_mol": 0.20}
{"conformer": "4", "shape": "C1-C2-C3-C4 -2°; C5-C6-S7-O8 -3°; C6-S7-C10-O11 -45°", "relative_energy_kcal_per_mol": 0.47}
{"conformer": "5", "shape": "C1-C2-C3-C4 -9°; C5-C6-S7-O8 -12°; C6-S7-C10-O11 51°", "relative_energy_kcal_per_mol": 0.63}